Reaction enthalpies from bond strengths, calculated (isolated molecules, 298.15 K, bond dissociation enthalpies in kcal/mol, ±0.5 kcal/mol)

CC(C)(C)C1COCS1 + F → CF + CC(C)C1COCS1: ΔH 15.9 kcal/mol
  broken: C-C in CC(C)(C)C1COCS1 85.1, F-H in F 136.3
  formed: C-F in CF 110.3, C-H in CC(C)C1COCS1 95.2

O=C(O)CC(O)CF + F → O=C(O)CC(F)CF + O: ΔH 2.0 kcal/mol
  broken: C-O in O=C(O)CC(O)CF 97.8, F-H in F 136.3
  formed: C-F in O=C(O)CC(F)CF 113.5, O-H in O 118.6